# Geometry and vibrations, computed (gas phase, Å, at the energy minimum)

## O=C(/C=C\F)OCCCO, C6H9FO3

19
O=C(/C=C\F)OCCCO
O 1.261 1.005 0.824
C 0.089 1.166 0.554
C -0.440 2.492 0.191
C -1.684 2.818 -0.152
F -2.694 1.962 -0.221
O -0.831 0.205 0.554
C -0.397 -1.120 0.938
C -0.058 -1.961 -0.274
C 1.148 -1.464 -1.057
O 2.321 -1.420 -0.271
H 0.287 3.289 0.203
H -1.980 3.825 -0.409
H -1.247 -1.536 1.471
H 0.450 -1.035 1.615
H 0.148 -2.972 0.083
H -0.927 -2.010 -0.933
H 0.938 -0.483 -1.495
H 1.345 -2.149 -1.880
H 2.270 -0.615 0.257

Harmonic vibrations (cm^-1): 26, 75, 108, 128, 165, 200, 246, 324, 348, 391, 435, 548, 560, 602, 748, 767, 817, 844, 851, 884, 960, 980, 1015, 1058, 1092, 1115, 1138, 1220, 1271, 1285, 1317, 1334, 1396, 1405, 1421, 1439, 1448, 1471, 1509, 1517, 1696, 1762, 3017, 3042, 3088, 3095, 3100, 3151, 3210, 3236, 3764
Zero-point energy: 4.130 eV
Entropy at 298.15 K (vibrations below 60 cm^-1 counted as 60): 417.5 J/(mol K)
Rotational constants (GHz): 2.443, 0.773, 0.671

## O=C(/C=C\F)OCCl, C4H4ClFO2

12
O=C(/C=C\F)OCCl
O -0.586 -0.242 1.774
C -0.218 -0.321 0.632
C 0.282 -1.565 0.031
C 0.779 -1.753 -1.190
F 0.897 -0.806 -2.108
O -0.230 0.723 -0.235
C -0.643 1.948 0.311
Cl 0.713 2.786 1.096
H 0.251 -2.424 0.682
H 1.135 -2.712 -1.538
H -1.411 1.805 1.061
H -0.969 2.561 -0.518

Harmonic vibrations (cm^-1): 35, 81, 86, 159, 305, 319, 380, 448, 603, 739, 765, 809, 837, 844, 961, 1030, 1036, 1095, 1281, 1286, 1302, 1379, 1436, 1487, 1703, 1798, 3127, 3210, 3211, 3237
Zero-point energy: 2.169 eV
Entropy at 298.15 K (vibrations below 60 cm^-1 counted as 60): 381.3 J/(mol K)
Rotational constants (GHz): 3.013, 0.986, 0.821

## O=C(/C=C\F)OCc1ccco1, C8H7FO3

19
O=C(/C=C\F)OCc1ccco1
O 1.157 0.348 -1.482
C -0.015 0.128 -1.642
C -0.612 -0.738 -2.674
C 0.077 -1.401 -3.598
F 1.396 -1.362 -3.703
O -0.994 0.665 -0.884
C -0.527 1.520 0.182
C -0.107 0.748 1.371
C 1.086 0.246 1.778
C 0.835 -0.437 3.009
C -0.491 -0.296 3.250
O -1.086 0.422 2.265
H -1.685 -0.843 -2.684
H -0.382 -2.029 -4.347
H -1.378 2.149 0.421
H 0.301 2.120 -0.184
H 2.016 0.341 1.247
H 1.543 -0.956 3.630
H -1.134 -0.625 4.045

Harmonic vibrations (cm^-1): 27, 42, 64, 75, 152, 178, 258, 294, 354, 384, 451, 589, 612, 652, 743, 756, 771, 780, 831, 843, 890, 901, 914, 944, 957, 1002, 1005, 1037, 1093, 1111, 1183, 1202, 1256, 1259, 1295, 1329, 1400, 1432, 1447, 1480, 1541, 1643, 1716, 1789, 3103, 3167, 3209, 3235, 3262, 3274, 3291
Zero-point energy: 3.795 eV
Entropy at 298.15 K (vibrations below 60 cm^-1 counted as 60): 437.7 J/(mol K)
Rotational constants (GHz): 2.239, 0.451, 0.422

## O=C(/C=C/O)OCBr, C4H5BrO3

13
O=C(/C=C/O)OCBr
O -0.482 0.920 -1.138
C -0.250 0.132 -0.260
C 1.051 -0.414 0.115
C 2.134 -0.014 -0.561
O 3.397 -0.408 -0.339
O -1.227 -0.391 0.545
C -2.510 0.116 0.332
Br -2.799 1.751 1.345
H 1.099 -1.117 0.934
H 2.057 0.694 -1.374
H 3.417 -1.029 0.395
H -3.214 -0.610 0.714
H -2.674 0.373 -0.707

Harmonic vibrations (cm^-1): 44, 62, 126, 161, 229, 303, 347, 432, 487, 529, 647, 723, 750, 840, 930, 988, 1012, 1077, 1136, 1159, 1289, 1312, 1334, 1347, 1411, 1477, 1701, 1797, 3132, 3205, 3221, 3223, 3808
Zero-point energy: 2.494 eV
Entropy at 298.15 K (vibrations below 60 cm^-1 counted as 60): 394.8 J/(mol K)
Rotational constants (GHz): 4.385, 0.481, 0.475

## O=C(/C=C/O)OCCCO, C6H10O4

20
O=C(/C=C/O)OCCCO
O 0.403 1.206 0.556
C -0.608 0.765 0.043
C -1.386 1.439 -0.996
C -0.954 2.620 -1.446
O -1.618 3.300 -2.401
O -1.156 -0.414 0.363
C -0.510 -1.179 1.402
C 0.434 -2.212 0.822
C 1.619 -1.615 0.077
O 2.409 -0.781 0.897
H -2.282 0.973 -1.374
H -0.049 3.062 -1.049
H -1.156 4.117 -2.592
H 0.011 -0.500 2.072
H -1.325 -1.659 1.937
H -0.120 -2.874 0.153
H 0.808 -2.813 1.653
H 2.265 -2.421 -0.269
H 1.273 -1.073 -0.809
H 1.941 0.059 0.964

Harmonic vibrations (cm^-1): 47, 87, 116, 150, 180, 203, 238, 264, 364, 370, 410, 437, 470, 564, 591, 732, 757, 800, 860, 861, 929, 983, 1007, 1014, 1079, 1115, 1135, 1168, 1174, 1222, 1272, 1304, 1331, 1348, 1380, 1404, 1408, 1432, 1445, 1472, 1508, 1517, 1717, 1754, 3015, 3040, 3086, 3093, 3098, 3148, 3186, 3231, 3746, 3867
Zero-point energy: 4.472 eV
Entropy at 298.15 K (vibrations below 60 cm^-1 counted as 60): 420.8 J/(mol K)
Rotational constants (GHz): 2.779, 0.640, 0.577

## O=C(/C=C\O)OCCCO, C6H10O4

20
O=C(/C=C\O)OCCCO
O -0.302 0.036 1.334
C -0.217 -0.919 0.561
C 0.416 -2.174 0.909
C 0.958 -2.338 2.135
O 0.972 -1.430 3.101
O -0.701 -0.902 -0.678
C -1.386 0.293 -1.115
C -0.459 1.205 -1.889
C 0.675 1.784 -1.055
O 0.205 2.548 0.036
H 0.449 -2.970 0.187
H 1.437 -3.265 2.419
H 0.516 -0.639 2.745
H -1.812 0.796 -0.251
H -2.188 -0.073 -1.750
H -1.063 2.027 -2.278
H -0.046 0.663 -2.741
H 1.269 2.453 -1.675
H 1.339 0.984 -0.713
H -0.063 1.921 0.716

Harmonic vibrations (cm^-1): 60, 70, 126, 149, 179, 230, 262, 348, 374, 403, 442, 546, 555, 602, 756, 780, 801, 809, 850, 866, 938, 989, 1012, 1015, 1075, 1106, 1114, 1136, 1218, 1239, 1273, 1312, 1332, 1393, 1405, 1418, 1426, 1439, 1471, 1489, 1513, 1518, 1662, 1702, 3017, 3042, 3089, 3097, 3102, 3152, 3202, 3252, 3461, 3770
Zero-point energy: 4.500 eV
Entropy at 298.15 K (vibrations below 60 cm^-1 counted as 60): 412.7 J/(mol K)
Rotational constants (GHz): 2.453, 0.793, 0.666